**Acidities of OC=CB(O)O, calculated (gas phase, 298.15 K, from a machine-learned potential, ±1.8 kJ/mol)**

| ion formed | atom | deprotonation enthalpy (kJ/mol) |
| --- | --- | --- |
| [O-]C=CB(O)O | O | 1418.1 |
| [O-]B(O)C=CO | O | 1475.6 |